Effects of one substituent, calculated (gas phase, 298.15 K, ±0.02 eV)

Bond dissociation enthalpy

| substituent | molecule | product | bond dissociation enthalpy (eV) |
| --- | --- | --- | --- |
| acetyl | CC(=O)CO | CC(=O)[CH]O + [H] | 3.507 |
| 4-nitrophenyl | O=[N+]([O-])c1ccc(CO)cc1 | O=[N+]([O-])c1ccc([CH]O)cc1 + [H] | 3.517 |
| 2-furyl | furfuryl alcohol (OCc1ccco1) | O[CH]c1ccco1 + [H] | 3.517 |
| 4-chlorophenyl | OCc1ccc(Cl)cc1 | O[CH]c1ccc(Cl)cc1 + [H] | 3.566 |
| 4-pyridyl | OCc1ccncc1 | O[CH]c1ccncc1 + [H] | 3.591 |
| propynyl | CC#CCO | CC#C[CH]O + [H] | 3.630 |
| 4-methoxyphenyl | COc1ccc(CO)cc1 | COc1ccc([CH]O)cc1 + [H] | 3.634 |
| carbamoyl | NC(=O)CO | NC(=O)[CH]O + [H] | 3.683 |
| cyano | N#CCO | N#C[CH]O + [H] | 3.758 |
| methylthio | CSCO | CS[CH]O + [H] | 4.035 |
| methylsulfinyl | CS(=O)CO | CS(=O)[CH]O + [H] | 4.048 |
| dimethylamino | CN(C)CO | CN(C)[CH]O + [H] | 4.063 |
| cyclopropyl | hydroxymethylcyclopropane (OCC1CC1) | O[CH]C1CC1 + [H] | 4.083 |
| chloromethyl | OCCCl | O[CH]CCl + [H] | 4.090 |
| hydroxymethyl | ethylene glycol (OCCO) | O[CH]CO + [H] | 4.091 |
| methoxymethyl | COCCO | COC[CH]O + [H] | 4.124 |
| tert-butyl | CC(C)(C)CO | CC(C)(C)[CH]O + [H] | 4.151 |
| H | methanol (CO) | [CH2]O + [H] | 4.162 |
| hydroxy | OCO | O[CH]O + [H] | 4.262 |
| fluoro | OCF | O[CH]F + [H] | 4.272 |

Deprotonation enthalpy

| substituent | molecule | product | deprotonation enthalpy (eV) |
| --- | --- | --- | --- |
| nitro | NC(=O)C(O)(O)C[N+](=O)[O-] | NC(=O)C([O-])(O)C[N+](=O)[O-] | 14.755 |
| hydroxymethyl | NC(=O)C(O)(O)CCO | NC(=O)C([O-])(O)CCO | 14.847 |
| 4-chlorophenyl | NC(=O)C(O)(O)Cc1ccc(Cl)cc1 | NC(=O)C([O-])(O)Cc1ccc(Cl)cc1 | 14.905 |
| methoxycarbonyl | COC(=O)CC(O)(O)C(N)=O | COC(=O)CC([O-])(O)C(N)=O | 15.128 |
| isopropyl | CC(C)CC(O)(O)C(N)=O | CC(C)CC([O-])(O)C(N)=O | 15.191 |
| methylthio | CSCC(O)(O)C(N)=O | CSCC([O-])(O)C(N)=O | 15.218 |
| isopropenyl | C=C(C)CC(O)(O)C(N)=O | C=C(C)CC([O-])(O)C(N)=O | 15.220 |
| H | CC(O)(O)C(N)=O | CC([O-])(O)C(N)=O | 15.305 |

| substituent | molecule | product | deprotonation enthalpy (eV) |
| --- | --- | --- | --- |
| nitro | COC1CC(=O)N([N+](=O)[O-])C1 | COC1[CH-]C(=O)N([N+](=O)[O-])C1 | 14.940 |
| methylsulfonyl | COC1CC(=O)N(S(C)(=O)=O)C1 | COC1[CH-]C(=O)N(S(C)(=O)=O)C1 | 15.162 |
| formyl | COC1CC(=O)N(C=O)C1 | COC1[CH-]C(=O)N(C=O)C1 | 15.175 |
| acetyl | COC1CC(=O)N(C(C)=O)C1 | COC1[CH-]C(=O)N(C(C)=O)C1 | 15.265 |
| methoxycarbonyl | COC(=O)N1CC(OC)CC1=O | COC(=O)N1CC(OC)[CH-]C1=O | 15.392 |
| hydroxy | COC1CC(=O)N(O)C1 | COC1[CH-]C(=O)N(O)C1 | 15.426 |
| ethynyl | C#CN1CC(OC)CC1=O | C#CN1CC(OC)[CH-]C1=O | 15.449 |
| chloro | COC1CC(=O)N(Cl)C1 | COC1[CH-]C(=O)N(Cl)C1 | 15.459 |
| phenyl | COC1CC(=O)N(c2ccccc2)C1 | COC1[CH-]C(=O)N(c2ccccc2)C1 | 15.509 |
| vinyl | C=CN1CC(OC)CC1=O | C=CN1CC(OC)[CH-]C1=O | 15.544 |
| methoxy | COC1CC(=O)N(OC)C1 | COC1[CH-]C(=O)N(OC)C1 | 15.560 |
| mercapto | COC1CC(=O)N(S)C1 | COC1[CH-]C(=O)N(S)C1 | 15.641 |
| methylthio | COC1CC(=O)N(SC)C1 | COC1[CH-]C(=O)N(SC)C1 | 15.677 |
| aminomethyl | COC1CC(=O)N(CN)C1 | COC1[CH-]C(=O)N(CN)C1 | 15.724 |
| benzyl | COC1CC(=O)N(Cc2ccccc2)C1 | COC1[CH-]C(=O)N(Cc2ccccc2)C1 | 15.756 |
| dimethylamino | COC1CC(=O)N(N(C)C)C1 | COC1[CH-]C(=O)N(N(C)C)C1 | 15.757 |
| cyclopropyl | COC1CC(=O)N(C2CC2)C1 | COC1[CH-]C(=O)N(C2CC2)C1 | 15.838 |
| ethyl | CCN1CC(OC)CC1=O | CCN1CC(OC)[CH-]C1=O | 15.882 |
| isopropyl | COC1CC(=O)N(C(C)C)C1 | COC1[CH-]C(=O)N(C(C)C)C1 | 15.898 |
| methyl | COC1CC(=O)N(C)C1 | COC1[CH-]C(=O)N(C)C1 | 16.017 |